Deprotonation enthalpies, calculated (gas phase, 298.15 K, machine-learned potential, ±2 kJ/mol)

N#CC(N)(F)Cc1ccc(N)cc1

{"ion_formed": "N#CC(N)(F)Cc1ccc([NH-])cc1", "atom": "N", "deprotonation_enthalpy_kj_per_mol": 1493}

N#CC(N)(N)CB(O)O

{"ion_formed": "N#CC(N)(N)CB([O-])O", "atom": "O", "deprotonation_enthalpy_kj_per_mol": 1426}
{"ion_formed": "N#CC([NH-])(N)CB(O)O", "atom": "N", "deprotonation_enthalpy_kj_per_mol": 1529}

N#CC(N)CC=O

{"ion_formed": "N#CC(N)[CH-]C=O", "atom": "C", "deprotonation_enthalpy_kj_per_mol": 1449}
{"ion_formed": "N#C[C-](N)CC=O", "atom": "C", "deprotonation_enthalpy_kj_per_mol": 1519}
{"ion_formed": "N#CC([NH-])CC=O", "atom": "N", "deprotonation_enthalpy_kj_per_mol": 1544}

N#CC(N)CCc1ccccc1

{"ion_formed": "N#C[C-](N)CCc1ccccc1", "atom": "C", "deprotonation_enthalpy_kj_per_mol": 1562}
{"ion_formed": "N#CC([NH-])CCc1ccccc1", "atom": "N", "deprotonation_enthalpy_kj_per_mol": 1563}

N#CC(N)CO

{"ion_formed": "N#CC(N)C[O-]", "atom": "O", "deprotonation_enthalpy_kj_per_mol": 1497}
{"ion_formed": "N#CC([NH-])CO", "atom": "N", "deprotonation_enthalpy_kj_per_mol": 1531}
{"ion_formed": "N#C[C-](N)CO", "atom": "C", "deprotonation_enthalpy_kj_per_mol": 1538}

N#CC(N)COc1ccccc1

{"ion_formed": "N#C[C-](N)COc1ccccc1", "atom": "C", "deprotonation_enthalpy_kj_per_mol": 1513}
{"ion_formed": "N#CC([NH-])COc1ccccc1", "atom": "N", "deprotonation_enthalpy_kj_per_mol": 1551}